Vibrations of C=C[C@H](O/C=C/c1ccc(Cl)cc1)C(C)(C)C, C15H19ClO (calculated, isolated molecules, harmonic):

Frequencies (harmonic, cm-1): 25, 28, 47, 62, 74, 99, 137, 165, 179, 215, 223, 253, 269, 275, 283, 315, 328, 351, 370, 383, 409, 413, 416, 456, 466, 520, 554, 578, 643, 658, 715, 728, 807, 816, 836, 853, 883, 903, 945, 954, 956, 957, 964, 965, 978, 988, 1000, 1025, 1033, 1050, 1072, 1120, 1123, 1170, 1188, 1199, 1238, 1262, 1270, 1292, 1299, 1311, 1324, 1342, 1342, 1360, 1373, 1401, 1402, 1430, 1435, 1461, 1486, 1495, 1496, 1511, 1512, 1529, 1532, 1610, 1645, 1688, 1692, 3010, 3028, 3031, 3036, 3099, 3103, 3108, 3122, 3123, 3132, 3137, 3165, 3179, 3186, 3194, 3206, 3211, 3212, 3233
Zero-point energy: 8.225 eV
Entropy at 298.15 K (vibrations below 60 cm^-1 counted as 60): 568.2 J/(mol K)
Rotational constants (GHz): 1.280, 0.137, 0.129